## Computed effects of one substituent (gas phase, 298.15 K, from a machine-learned potential, ±2 kJ/mol)

### Bond dissociation enthalpy

substituent,molecule,product,bond dissociation enthalpy (kJ/mol)
nitro,O=C(C[N+](=O)[O-])C[N+](=O)[O-],O=C([CH][N+](=O)[O-])C[N+](=O)[O-] + [H],394
carboxy,O=C(O)CC(=O)C[N+](=O)[O-],O=C(O)CC(=O)[CH][N+](=O)[O-] + [H],396
formyl,O=CCC(=O)C[N+](=O)[O-],O=CCC(=O)[CH][N+](=O)[O-] + [H],396
acetyl,CC(=O)CC(=O)C[N+](=O)[O-],CC(=O)CC(=O)[CH][N+](=O)[O-] + [H],397
hydroxy,O=C(CO)C[N+](=O)[O-],O=C([CH][N+](=O)[O-])CO + [H],399
vinyl,C=CCC(=O)C[N+](=O)[O-],C=CCC(=O)[CH][N+](=O)[O-] + [H],400
bromo,O=C(CBr)C[N+](=O)[O-],O=C([CH][N+](=O)[O-])CBr + [H],400
phenyl,O=C(Cc1ccccc1)C[N+](=O)[O-],O=C([CH][N+](=O)[O-])Cc1ccccc1 + [H],400
amino,NCC(=O)C[N+](=O)[O-],NCC(=O)[CH][N+](=O)[O-] + [H],401
cyano,N#CCC(=O)C[N+](=O)[O-],N#CCC(=O)[CH][N+](=O)[O-] + [H],402
hydroxymethyl,O=C(CCO)C[N+](=O)[O-],O=C([CH][N+](=O)[O-])CCO + [H],402
ethyl,CCCC(=O)C[N+](=O)[O-],CCCC(=O)[CH][N+](=O)[O-] + [H],403
cyclopropyl,O=C(CC1CC1)C[N+](=O)[O-],O=C([CH][N+](=O)[O-])CC1CC1 + [H],403
aminomethyl,NCCC(=O)C[N+](=O)[O-],NCCC(=O)[CH][N+](=O)[O-] + [H],403
acetoxy,CC(=O)OCC(=O)C[N+](=O)[O-],CC(=O)OCC(=O)[CH][N+](=O)[O-] + [H],403
tert-butyl,CC(C)(C)CC(=O)C[N+](=O)[O-],CC(C)(C)CC(=O)[CH][N+](=O)[O-] + [H],404
isopropyl,CC(C)CC(=O)C[N+](=O)[O-],CC(C)CC(=O)[CH][N+](=O)[O-] + [H],404
methoxy,COCC(=O)C[N+](=O)[O-],COCC(=O)[CH][N+](=O)[O-] + [H],405
fluoro,O=C(CF)C[N+](=O)[O-],O=C([CH][N+](=O)[O-])CF + [H],406
acetamido,CC(=O)NCC(=O)C[N+](=O)[O-],CC(=O)NCC(=O)[CH][N+](=O)[O-] + [H],408

substituent,molecule,product,bond dissociation enthalpy (kJ/mol)
2-oxopropyl,COc1cccc(CCC(C)=O)c1,COc1cc[c]c(CCC(C)=O)c1 + [H],474
tert-butyl,COc1cccc(CC(C)(C)C)c1,COc1cc[c]c(CC(C)(C)C)c1 + [H],474
carboxymethyl,COc1cccc(CCC(=O)O)c1,COc1cc[c]c(CCC(=O)O)c1 + [H],474
2-hydroxyethyl,COc1cccc(CCCO)c1,COc1cc[c]c(CCCO)c1 + [H],474
dimethylphosphino,COc1cccc(CP(C)C)c1,COc1cc[c]c(CP(C)C)c1 + [H],475
allyl,C=CCCc1cccc(OC)c1,C=CCCc1[c]ccc(OC)c1 + [H],475
ethyl,CCCc1cccc(OC)c1,CCCc1[c]ccc(OC)c1 + [H],475
H,COc1cccc(C)c1,COc1cc[c]c(C)c1 + [H],475
propargyl,C#CCCc1cccc(OC)c1,C#CCCc1[c]ccc(OC)c1 + [H],475
fluoro,COc1cccc(CF)c1,COc1cc[c]c(CF)c1 + [H],475
4-cyanophenyl,COc1cccc(Cc2ccc(C#N)cc2)c1,COc1cc[c]c(Cc2ccc(C#N)cc2)c1 + [H],476

### Deprotonation enthalpy

substituent,molecule,product,deprotonation enthalpy (kJ/mol)
methylsulfonyl,CS(=O)CCS(C)(=O)=O,CS(=O)[CH-]CS(C)(=O)=O,1487
4-nitrophenyl,CS(=O)CCc1ccc([N+](=O)[O-])cc1,CS(=O)[CH-]Cc1ccc([N+](=O)[O-])cc1,1517
fluoro,CS(=O)CCF,CS(=O)[CH-]CF,1522
cyanomethyl,CS(=O)CCCC#N,CS(=O)[CH-]CCC#N,1528
formyl,CS(=O)CCC=O,CS(=O)[CH-]CC=O,1533
methylthio,CSCCS(C)=O,CSC[CH-]S(C)=O,1534
hydroxymethyl,CS(=O)CCCO,CS(=O)[CH-]CCO,1538
hydroxy,CS(=O)CCO,CS(=O)[CH-]CO,1538
2-thienyl,CS(=O)CCc1cccs1,CS(=O)[CH-]Cc1cccs1,1549
dimethylphosphino,CP(C)CCS(C)=O,CP(C)C[CH-]S(C)=O,1555
phenyl,CS(=O)CCc1ccccc1,CS(=O)[CH-]Cc1ccccc1,1556
4-methylphenyl,Cc1ccc(CCS(C)=O)cc1,Cc1ccc(C[CH-]S(C)=O)cc1,1559
2-oxopropyl,CC(=O)CCCS(C)=O,CC(=O)CC[CH-]S(C)=O,1560
aminomethyl,CS(=O)CCCN,CS(=O)[CH-]CCN,1563
trimethylsilyl,CS(=O)CC[Si](C)(C)C,CS(=O)[CH-]C[Si](C)(C)C,1568
allyl,C=CCCCS(C)=O,C=CCC[CH-]S(C)=O,1571
ethyl,CCCCS(C)=O,CCC[CH-]S(C)=O,1578
H,CCS(C)=O,C[CH-]S(C)=O,1588